# Electron affinities of radicals (computed, isolated molecules, 298.15 K, ±1.8 kJ/mol)

radical: anion; electron affinity (kJ/mol)
- [C]#CC(O)C=CF: [C-]#CC(O)C=CF; 340
- C#CC([O])C=CF: C#CC([O-])C=CF; 255
- N#C[C](N)C(=O)OCO: N#C[C-](N)C(=O)OCO; 223
- N#CC([NH])C(=O)OCO: N#CC([NH-])C(=O)OCO; 217
- [C]#CCC(N)CCl: [C-]#CCC(N)CCl; 317
- C#CCC([NH])CCl: C#CCC([NH-])CCl; 151
- [O]CCc1nn[nH]n1: [O-]CCc1nn[nH]n1; 206
- OCCC1=N[N]N=N1: OCCc1nn[n-]n1; 411
- [NH]Cc1ccsn1: [NH-]Cc1ccsn1; 110